# Isomers, computed (gas phase, 298.15 K)

## C8H6F3NS (±1 kJ/mol)

| isomer | enthalpy above the lowest of these (kJ/mol) |
| --- | --- |
| FC(F)(F)/C=C\C=N/c1cccs1 | 32.6 |
| FC(F)(F)/C=C/C=N\c1cccs1 | 21.4 |
| FC(F)(F)/C=C\C=N\c1cccs1 | 16.7 |
| FC(F)(F)/C=C/C=N/c1cccs1 | 0.0 |

## C10H11ClN2 (±1 kJ/mol)

| isomer | enthalpy above the lowest of these (kJ/mol) |
| --- | --- |
| Nc1ccc(/N=C\C=C/CCl)cc1 | 22.0 |
| Nc1ccc(/N=C\C=C\CCl)cc1 | 13.1 |
| Nc1ccc(/N=C/C=C\CCl)cc1 | 8.1 |
| Nc1ccc(/N=C/C=C/CCl)cc1 | 0.0 |

## C7H11FO3S (±0.9 kJ/mol)

| isomer | enthalpy above the lowest of these (kJ/mol) |
| --- | --- |
| CS(=O)(=O)[C@H]1CCC(=O)[C@@H](F)C1 | 5.4 |
| CS(=O)(=O)[C@H]1CCC(=O)[C@H](F)C1 | 0.0 |

## C5H9NO2 (±1.5 kJ/mol)

| isomer | enthalpy above the lowest of these (kJ/mol) |
| --- | --- |
| O/N=C/[C@H]1CCCO1 | 227.4 |
| O=C[C@H]1CCN(O)C1 | 217.6 |
| C=C(C)CC(=O)NO | 182.7 |
| COC(CC#N)OC | 134.4 |
| C/C=N/C(=O)COC | 126.9 |
| COC[C@](C)(O)C#N | 110.4 |
| C=NC(=O)CCCO | 95.3 |
| CC/C=N/C(=O)CO | 71.8 |
| NCC(=O)CCC=O | 63.4 |
| CC(=O)OC/C=C\N | 36.0 |
| CC/N=C/CC(=O)O | 18.3 |
| NC(=O)[C@H]1CCCO1 | 0.0 |

## C12H24N4O2SSi (±4 kJ/mol)

| isomer | enthalpy above the lowest of these (kJ/mol) |
| --- | --- |
| CC(C)(C)c1nc(O)cnc1[Si@](C)(CNN)CSCO | 110.9 |
| CNCC(C)(C)C[Si](C)(C)c1nn(C(=O)O)nc1SC | 0.0 |

## C6H11NO3S (±0.9 kJ/mol)

| isomer | enthalpy above the lowest of these (kJ/mol) |
| --- | --- |
| C[S@](=O)/C=N/C(=O)CCCO | 18.0 |
| C[S@](=O)/C=N\C(=O)CCCO | 0.0 |